Calculated electron affinities of radicals (isolated molecules, 298.15 K, ±1.8 kJ/mol)

radical: anion; electron affinity (kJ/mol)
CCSS[CH]C=O: CCSS[CH-]C=O; 235